## Calculated geometry and vibrations (gas phase, Å, at the energy minimum)

### O[C@H](c1ccc2[nH]nnc2c1)[C@H]1CCc2[nH]nnc2C1, C13H14N6O

Frequencies (harmonic, cm-1): 30, 32, 44, 90, 139, 158, 183, 198, 238, 253, 278, 290, 324, 328, 370, 406, 430, 437, 466, 479, 499, 534, 554, 576, 656, 673, 682, 699, 707, 720, 753, 782, 797, 824, 836, 856, 900, 908, 937, 953, 976, 1002, 1008, 1022, 1046, 1060, 1067, 1082, 1091, 1124, 1158, 1165, 1167, 1190, 1203, 1229, 1243, 1254, 1276, 1281, 1288, 1300, 1318, 1329, 1334, 1342, 1360, 1378, 1391, 1403, 1411, 1423, 1425, 1487, 1490, 1492, 1502, 1532, 1535, 1638, 1649, 1674, 2985, 3011, 3024, 3030, 3033, 3078, 3095, 3120, 3189, 3193, 3208, 3667, 3682, 3833
Zero-point energy: 714.9 kJ/mol
Entropy at 298.15 K (vibrations below 60 cm^-1 counted as 60): 524.3 J/(mol K)
Rotational constants (GHz): 0.973, 0.151, 0.142

34
O[C@H](c1ccc2[nH]nnc2c1)[C@H]1CCc2[nH]nnc2C1
C 1.3455 -3.3214 0.2521
N 1.6999 -5.3458 -0.4195
C -0.4639 2.4429 1.0844
C 2.4690 -1.9637 -1.4473
C -2.3980 1.0046 -0.8270
C -1.4260 0.3040 0.1299
H 2.7706 -4.8754 -2.0882
N -3.1206 4.5515 -0.1554
C 2.0889 -3.2063 -0.9233
H 0.3695 -2.2735 1.8746
C -1.6445 3.0792 0.4382
H -0.6714 2.2407 2.1397
H -1.1762 -0.6791 -0.2686
N 1.1359 -4.6570 0.5141
C -2.4977 2.4280 -0.4095
C 0.9433 -2.1822 0.9622
N -2.0547 4.3725 0.5704
O 1.9920 1.1838 1.3587
H 2.6619 0.6936 1.8406
H -2.0255 0.9357 -1.8521
H 0.3979 3.1054 1.0538
N -3.3954 3.3764 -0.7548
C 1.3005 -0.9498 0.4552
C 0.8787 0.3200 1.1531
C 2.0621 -0.8539 -0.7388
H -4.1925 3.3150 -1.3622
H -1.9235 0.1468 1.0918
H 0.2919 1.3604 -0.6104
H 2.3401 0.1310 -1.0885
H -3.3710 0.5117 -0.8048
H 3.0518 -1.8730 -2.3522
C -0.1514 1.1232 0.3637
H 0.4309 0.0512 2.1185
N 2.2819 -4.4966 -1.2984

### O[C@H](c1ccc2[nH]nnc2c1)[C@@H]1CCc2[nH]nnc2C1, C13H14N6O

Frequencies (harmonic, cm-1): 27, 37, 49, 80, 137, 156, 181, 222, 240, 255, 276, 292, 316, 323, 368, 399, 428, 438, 460, 480, 485, 556, 561, 580, 652, 673, 682, 699, 707, 720, 762, 782, 789, 822, 835, 848, 904, 907, 936, 953, 974, 1004, 1008, 1022, 1046, 1055, 1068, 1080, 1093, 1124, 1158, 1165, 1168, 1190, 1203, 1229, 1244, 1253, 1274, 1280, 1290, 1303, 1315, 1330, 1334, 1346, 1357, 1379, 1392, 1400, 1410, 1424, 1426, 1486, 1489, 1492, 1503, 1533, 1534, 1639, 1649, 1675, 2988, 3012, 3022, 3030, 3034, 3079, 3092, 3120, 3189, 3194, 3209, 3669, 3680, 3833
Zero-point energy: 714.9 kJ/mol
Entropy at 298.15 K (vibrations below 60 cm^-1 counted as 60): 525.3 J/(mol K)
Rotational constants (GHz): 0.701, 0.175, 0.153

34
O[C@H](c1ccc2[nH]nnc2c1)[C@@H]1CCc2[nH]nnc2C1
H -2.7510 0.8889 0.8029
C 0.1909 -2.5967 -0.7364
C -1.1396 3.7491 -0.1331
H -0.5554 -3.0618 -0.0852
H 2.2500 -2.9854 -1.2810
C -0.2480 1.9026 -1.2998
C 2.0581 -2.7421 0.8243
O -1.1886 -0.6889 -2.3253
H 0.4308 1.4726 -2.0237
C 1.5547 -3.2483 -0.4801
C 0.2084 -1.0893 -0.4554
N -2.8170 3.6798 1.3701
N -1.4347 4.9795 0.3580
N 3.2012 -2.4388 2.7130
H 1.4624 -4.3353 -0.4778
C -1.0916 -0.4429 -0.9240
H 0.6913 0.2507 1.1887
H -0.4509 -1.0116 1.6066
H -0.1154 -2.7719 -1.7652
C -2.0540 1.5342 0.2856
H 1.0231 -0.6421 -1.0363
H -1.9230 -0.9321 -0.4008
C -1.1495 1.0353 -0.6286
H 3.6774 -3.9763 1.4700
H 0.4735 3.9059 -1.5895
H -1.9699 -0.2355 -2.6497
N -2.4439 4.9096 1.2577
C 0.4571 -0.8020 1.0320
C 1.5784 -1.6581 1.5074
N 3.0623 -3.1946 1.6061
N 2.2985 -1.5025 2.6539
H -1.0258 5.8730 0.1559
C -0.2200 3.2607 -1.0705
C -2.0398 2.9143 0.5300

### O=C(CO)Nc1cc2c(cn1)CCCCC2, C12H16N2O2

Frequencies (harmonic, cm-1): 34, 55, 74, 94, 101, 126, 196, 223, 236, 290, 301, 335, 347, 376, 421, 444, 447, 460, 517, 532, 566, 590, 643, 680, 731, 750, 762, 782, 817, 844, 891, 891, 918, 949, 966, 980, 986, 996, 1040, 1051, 1100, 1119, 1136, 1144, 1166, 1204, 1221, 1236, 1249, 1266, 1275, 1290, 1301, 1316, 1322, 1332, 1361, 1376, 1382, 1397, 1403, 1441, 1466, 1487, 1488, 1489, 1497, 1502, 1510, 1514, 1576, 1622, 1655, 1752, 3013, 3014, 3017, 3022, 3026, 3030, 3050, 3067, 3074, 3078, 3079, 3090, 3160, 3239, 3601, 3698
Zero-point energy: 713.5 kJ/mol
Entropy at 298.15 K (vibrations below 60 cm^-1 counted as 60): 500.5 J/(mol K)
Rotational constants (GHz): 1.357, 0.241, 0.211

32
O=C(CO)Nc1cc2c(cn1)CCCCC2
H 0.4534 -1.1227 -3.2640
C 1.0510 -0.3419 -2.7828
H -1.2608 0.4587 -4.1442
C 2.0199 -0.6118 -0.4856
N 1.9960 -0.6785 0.8473
H -1.4933 -0.3211 5.4739
H 2.9984 -0.7113 -0.9409
C 0.8103 -0.5599 1.4342
C -0.8481 1.2366 -3.4940
C -0.3834 -0.3775 0.7382
O -0.7333 -0.4657 6.0558
C -1.6042 -0.0908 -1.4255
H 1.1571 0.0033 5.4113
H 0.7303 -1.7112 5.3199
H -1.3132 -0.2895 1.2755
H 1.0959 1.1046 -4.3634
C -0.3375 -0.3112 -0.6488
H -1.7442 -0.9093 -2.1383
H -1.0203 2.1864 -4.0042
C 0.3433 -0.6946 5.1966
H -2.6709 1.4820 -2.4118
C 0.9027 -0.4289 -1.2906
C -1.6310 1.2405 -2.1852
C -0.1016 -0.5207 3.7520
H 1.8269 -0.8040 3.1627
H 2.0919 -0.5508 -3.0329
N 0.8876 -0.6448 2.8328
H 1.0981 1.8098 -2.7583
H -2.4427 -0.1294 -0.7306
O -1.2732 -0.2972 3.4989
H -1.2611 2.0331 -1.5296
C 0.6557 1.0178 -3.3683